**Geometry and vibrations, calculated (isolated molecules, Å, at the energy minimum)**

**COCSSCC(F)F, C4H8F2OS2**

Frequencies (harmonic, cm-1): 29, 47, 79, 81, 119, 173, 196, 224, 266, 380, 386, 455, 471, 525, 563, 690, 781, 850, 922, 973, 1029, 1086, 1136, 1152, 1183, 1216, 1230, 1263, 1312, 1333, 1409, 1434, 1453, 1458, 1481, 1499, 1519, 3007, 3017, 3073, 3084, 3135, 3139, 3148, 3156
Zero-point energy: 329.9 kJ/mol
Entropy at 298.15 K (vibrations below 60 cm^-1 counted as 60): 443.6 J/(mol K)
Rotational constants (GHz): 1.413, 0.819, 0.611

17
C4H8F2OS2
H -2.2889 -1.0199 1.1475
H 3.0743 -0.8519 -0.3588
C 2.0148 -0.6064 -0.2880
H -0.7281 2.3245 -0.4346
H 0.6491 -0.0649 1.3316
C 1.6654 -0.4128 1.1645
H -2.1405 1.5818 -1.2489
H 1.4286 -1.4192 -0.7093
C -1.1889 1.3897 -0.7404
H -1.7266 -1.1976 -0.5302
C -2.1855 -0.5190 0.1908
O -1.3725 0.6208 0.4088
S 1.7444 0.8840 -1.2832
H -3.1719 -0.2231 -0.1741
F 1.8360 -1.5980 1.8169
S -0.1342 0.6369 -2.0211
F 2.5244 0.4752 1.7285

**COCSSC[C@H]1CO1, C5H10O2S2**

Frequencies (harmonic, cm-1): 32, 59, 73, 84, 136, 190, 195, 232, 246, 371, 389, 418, 472, 523, 689, 738, 823, 864, 870, 926, 976, 986, 1060, 1111, 1136, 1155, 1178, 1182, 1213, 1218, 1255, 1295, 1311, 1333, 1440, 1458, 1473, 1479, 1498, 1518, 1534, 3003, 3010, 3055, 3073, 3118, 3126, 3139, 3145, 3151, 3214
Zero-point energy: 395.8 kJ/mol
Entropy at 298.15 K (vibrations below 60 cm^-1 counted as 60): 442.0 J/(mol K)
Rotational constants (GHz): 1.524, 0.821, 0.645

19
C5H10O2S2
O 1.5259 -1.5273 -0.0796
H -2.9444 1.4523 -0.3117
C -0.8984 2.2305 -0.2281
H -2.2332 -0.5137 -1.7622
H -1.1674 3.0752 0.3920
H 0.1273 1.8924 -0.1582
H -0.5491 -0.2371 -1.2911
H 1.6569 -1.9882 1.9308
S -1.8931 -1.2567 0.4289
C 2.4001 -0.4287 0.0920
C 0.9284 -1.9325 1.1138
C -1.5834 -0.1400 -0.9685
S -0.3838 -0.8243 1.7251
O -1.4320 2.2615 -1.5567
H 3.2173 -0.6885 0.7704
H 0.4809 -2.9062 0.9383
C -1.9257 1.2809 -0.6416
H 1.8701 0.4382 0.4926
H 2.8037 -0.1878 -0.8863

**COCSSCCC#N, C5H9NOS2**

Frequencies (harmonic, cm-1): 40, 45, 65, 104, 132, 157, 196, 207, 242, 322, 378, 383, 468, 490, 527, 688, 733, 772, 921, 940, 972, 991, 1052, 1135, 1184, 1186, 1217, 1254, 1314, 1322, 1331, 1367, 1457, 1462, 1481, 1490, 1500, 1519, 2294, 3010, 3015, 3062, 3071, 3082, 3113, 3133, 3140, 3154
Zero-point energy: 365.6 kJ/mol
Entropy at 298.15 K (vibrations below 60 cm^-1 counted as 60): 448.1 J/(mol K)
Rotational constants (GHz): 1.405, 0.791, 0.557

18
C5H9NOS2
C 1.6852 -0.7257 1.0690
H -0.2902 0.6201 -2.1626
H -2.0206 0.7573 -2.5606
H -1.2336 2.0050 -1.5664
H 0.1157 0.7280 0.7757
H -2.3032 -1.3649 -1.6261
C 1.7898 1.6758 1.5992
S -0.1274 -1.9900 -1.0051
H 0.4281 0.3482 2.4609
H -2.1609 -1.5071 0.1529
S 0.6359 -2.1892 0.8698
C -1.2651 0.9442 -1.7936
N 2.5151 2.5738 1.6663
C -1.7027 -1.1070 -0.7467
O -1.6035 0.2750 -0.5903
C 0.9052 0.5149 1.4959
H 2.4178 -1.0017 1.8278
H 2.2145 -0.5567 0.1337

**COCSSCCCl, C4H9ClOS2**

Frequencies (harmonic, cm-1): 42, 43, 66, 111, 132, 191, 200, 233, 242, 327, 382, 470, 524, 689, 718, 751, 773, 922, 972, 983, 1074, 1137, 1146, 1184, 1216, 1237, 1307, 1313, 1333, 1336, 1456, 1464, 1481, 1498, 1506, 1519, 3003, 3013, 3066, 3081, 3104, 3129, 3138, 3154, 3178
Zero-point energy: 346.0 kJ/mol
Entropy at 298.15 K (vibrations below 60 cm^-1 counted as 60): 439.1 J/(mol K)
Rotational constants (GHz): 1.444, 0.742, 0.535

17
C4H9ClOS2
O 1.5734 0.3108 -0.2483
H -0.7214 -1.0032 2.4295
H -2.2190 -0.6114 -0.2166
C 1.6555 -0.3173 -1.5158
H -2.9208 -0.5224 1.4028
C -0.8756 -1.1965 1.3722
C -2.0114 -0.3659 0.8225
H 1.2433 2.0681 0.6635
H 1.6459 2.1975 -1.0765
S -0.6472 1.8212 -0.7805
H 2.0972 -1.2951 -1.3539
S -1.6645 1.4132 0.9328
Cl -1.2639 -2.9373 1.2070
H 0.6666 -0.4318 -1.9632
H 2.2894 0.2630 -2.1916
C 1.1046 1.6216 -0.3168
H 0.0478 -1.0144 0.8330